# Computed isomers of C9H9F3N2O (gas phase, 298.15 K, ±0.011 eV)

| isomer | enthalpy above the lowest of these (eV) |
| --- | --- |
| NC/C(=N\O)c1ccc(C(F)(F)F)cc1 | 0.000 |
| NC/C(=N/O)c1ccc(C(F)(F)F)cc1 | 0.066 |